## Conformers, computed (isolated molecules, atoms numbered as in the SMILES, hydrogens last, machine-learned potential, ±0.004 eV)

### COc1cncc([C@@H](S)OC[C@H]2CCCC[C@H]2F)c1

conformer	shape	relative energy (eV)
1	C1-O2-C3-C4 -179°; C6-C7-C8-S9 28°; C7-C8-S9-H26 40°; C7-C8-O10-C11 -69°; C8-O10-C11-C12 -177°; C11 on C12 equatorial; F18 on C17 axial	0.000
2	C1-O2-C3-C4 0°; C6-C7-C8-S9 -96°; C7-C8-S9-H26 51°; C7-C8-O10-C11 171°; C8-O10-C11-C12 -175°; C11 on C12 equatorial; F18 on C17 axial	0.022
3	C1-O2-C3-C4 -1°; C6-C7-C8-S9 98°; C7-C8-S9-H26 -176°; C7-C8-O10-C11 71°; C8-O10-C11-C12 -175°; C11 on C12 equatorial; F18 on C17 axial	0.065
4	C1-O2-C3-C4 179°; C6-C7-C8-S9 106°; C7-C8-S9-H26 -66°; C7-C8-O10-C11 157°; C8-O10-C11-C12 -83°; C11 on C12 equatorial; F18 on C17 axial	0.090
5	C1-O2-C3-C4 -180°; C6-C7-C8-S9 111°; C7-C8-S9-H26 -41°; C7-C8-O10-C11 94°; C8-O10-C11-C12 -78°; C11 on C12 equatorial; F18 on C17 axial	0.093

### COc1cncc(CC(=O)NC(C)(C)C)c1

conformer	shape	relative energy (eV)
1	C1-O2-C3-C4 -180°; C6-C7-C8-C9 120°; C7-C8-C9-O10 83°; C8-C9-N11-C12 171°; C9-N11-C12-C13 -59°	0.000
2	C1-O2-C3-C4 179°; C6-C7-C8-C9 -105°; C7-C8-C9-O10 -156°; C8-C9-N11-C12 180°; C9-N11-C12-C13 179°	0.006
3	C1-O2-C3-C4 179°; C6-C7-C8-C9 95°; C7-C8-C9-O10 172°; C8-C9-N11-C12 -177°; C9-N11-C12-C13 -179°	0.008
4	C1-O2-C3-C4 -179°; C6-C7-C8-C9 120°; C7-C8-C9-O10 109°; C8-C9-N11-C12 171°; C9-N11-C12-C13 65°	0.010
5	C1-O2-C3-C4 0°; C6-C7-C8-C9 -88°; C7-C8-C9-O10 177°; C8-C9-N11-C12 179°; C9-N11-C12-C13 -180°	0.016